**Bond strengths (computed, isolated molecules, 298.15 K, some bonds left out, ±0.6 kcal/mol)**

CN(C)CC(=O)OC(=O)Cc1ccco1:

bond: radicals formed | bond dissociation enthalpy (kcal/mol)
- C-N: [CH3] + C[N]CC(=O)OC(=O)Cc1ccco1 | 80.2
- C-N: C[N]C + [CH2]C(=O)OC(=O)Cc1ccco1 | 77.6
- C-C: [CH2]N(C)C + O=[C]OC(=O)Cc1ccco1 | 83.4
- C-O: CN(C)C[C]=O + [O]C(=O)Cc1ccco1 | 90.5
- C-C: CN(C)CC(=O)O[C]=O + [CH2]c1ccco1 | 75.8
- C-C: [CH2]C(=O)OC(=O)CN(C)C + [c]1ccco1 | 109.5
- C-H: [CH2]N(C)CC(=O)OC(=O)Cc1ccco1 + [H] | 93.2
- C-H: CN(C)[CH]C(=O)OC(=O)Cc1ccco1 + [H] | 81.2
- C-H: CN(C)CC(=O)OC(=O)[CH]c1ccco1 + [H] | 79.6
- C-H: CN(C)CC(=O)OC(=O)Cc1[c]cco1 + [H] | 120.1
- C-H: CN(C)CC(=O)OC(=O)Cc1c[c]co1 + [H] | 119.5
- C-H: CN(C)CC(=O)OC(=O)Cc1cc[c]o1 + [H] | 120.0

COC(=O)CC(=O)OC(=O)CC=O:

- C-O: [CH3] + [O]C(=O)CC(=O)OC(=O)CC=O | 90.6
- C-O: C[O] + O=[C]CC(=O)OC(=O)CC=O | 101.5
- C-C: CO[C]=O + [CH2]C(=O)OC(=O)CC=O | 88.1
- C-C: [CH2]C(=O)OC + O=[C]OC(=O)CC=O | 85.8
- C-O: COC(=O)C[C]=O + [O]C(=O)CC=O | 92.3
- C-O: COC(=O)CC([O])=O + O=[C]CC=O | 92.1
- C-C: COC(=O)CC(=O)O[C]=O + [CH2]C=O | 82.5
- C-C: [CH2]C(=O)OC(=O)CC(=O)OC + [CH]=O | 77.5
- C-H: [CH2]OC(=O)CC(=O)OC(=O)CC=O + [H] | 100.3
- C-H: COC(=O)[CH]C(=O)OC(=O)CC=O + [H] | 94.3
- C-H: COC(=O)CC(=O)OC(=O)[CH]C=O + [H] | 91.0
- C-H: COC(=O)CC(=O)OC(=O)C[C]=O + [H] | 90.6